# Dissociation curves (calculated, gas phase, molecules kept rigid in the shapes that they have in contact, zero with the same shapes far apart, machine-learned potential, ±0.004 eV)

## N#CC[P@@H]CN and methylamine, CN, H···N

{"distance_angstrom": 1.78, "interaction_energy_ev": -0.226}
{"distance_angstrom": 1.98, "interaction_energy_ev": -0.340}
{"distance_angstrom": 2.18, "interaction_energy_ev": -0.365}
{"distance_angstrom": 2.38, "interaction_energy_ev": -0.351}
{"distance_angstrom": 2.58, "interaction_energy_ev": -0.319}
{"distance_angstrom": 2.88, "interaction_energy_ev": -0.263}
{"distance_angstrom": 3.18, "interaction_energy_ev": -0.210}
{"distance_angstrom": 3.68, "interaction_energy_ev": -0.137}
{"distance_angstrom": 4.18, "interaction_energy_ev": -0.085}
{"distance_angstrom": 5.18, "interaction_energy_ev": -0.027}
{"distance_angstrom": 6.18, "interaction_energy_ev": -0.006}
{"distance_angstrom": 8.18, "interaction_energy_ev": 0.004}

## C[P@@H][SiH3] and formaldehyde, C=O, P···O

{"distance_angstrom": 2.93, "interaction_energy_ev": -0.086}
{"distance_angstrom": 3.13, "interaction_energy_ev": -0.133}
{"distance_angstrom": 3.33, "interaction_energy_ev": -0.144}
{"distance_angstrom": 3.53, "interaction_energy_ev": -0.137}
{"distance_angstrom": 3.73, "interaction_energy_ev": -0.123}
{"distance_angstrom": 4.03, "interaction_energy_ev": -0.098}
{"distance_angstrom": 4.33, "interaction_energy_ev": -0.075}
{"distance_angstrom": 4.83, "interaction_energy_ev": -0.048}
{"distance_angstrom": 5.33, "interaction_energy_ev": -0.030}
{"distance_angstrom": 6.33, "interaction_energy_ev": -0.014}
{"distance_angstrom": 7.33, "interaction_energy_ev": -0.007}
{"distance_angstrom": 9.33, "interaction_energy_ev": -0.003}

## N=C(N)CCl and acetaldehyde, CC=O, N···C

{"distance_angstrom": 2.57, "interaction_energy_ev": -0.172}
{"distance_angstrom": 2.77, "interaction_energy_ev": -0.290}
{"distance_angstrom": 2.97, "interaction_energy_ev": -0.317}
{"distance_angstrom": 3.17, "interaction_energy_ev": -0.301}
{"distance_angstrom": 3.37, "interaction_energy_ev": -0.267}
{"distance_angstrom": 3.67, "interaction_energy_ev": -0.210}
{"distance_angstrom": 3.97, "interaction_energy_ev": -0.159}
{"distance_angstrom": 4.47, "interaction_energy_ev": -0.100}
{"distance_angstrom": 4.97, "interaction_energy_ev": -0.065}
{"distance_angstrom": 5.97, "interaction_energy_ev": -0.030}
{"distance_angstrom": 6.97, "interaction_energy_ev": -0.016}
{"distance_angstrom": 8.97, "interaction_energy_ev": -0.006}

## O=CCB(O)O and uracil, O=c1cc[nH]c(=O)[nH]1, H···O

{"distance_angstrom": 1.38, "interaction_energy_ev": -0.265}
{"distance_angstrom": 1.58, "interaction_energy_ev": -0.614}
{"distance_angstrom": 1.78, "interaction_energy_ev": -0.690}
{"distance_angstrom": 1.98, "interaction_energy_ev": -0.649}
{"distance_angstrom": 2.18, "interaction_energy_ev": -0.564}
{"distance_angstrom": 2.48, "interaction_energy_ev": -0.430}
{"distance_angstrom": 2.78, "interaction_energy_ev": -0.317}
{"distance_angstrom": 3.28, "interaction_energy_ev": -0.188}
{"distance_angstrom": 3.78, "interaction_energy_ev": -0.114}
{"distance_angstrom": 4.78, "interaction_energy_ev": -0.046}
{"distance_angstrom": 5.78, "interaction_energy_ev": -0.021}
{"distance_angstrom": 7.78, "interaction_energy_ev": -0.006}

## CCNC(C)=O and hydrogen chloride, Cl, O···H

{"distance_angstrom": 1.30, "interaction_energy_ev": -0.155}
{"distance_angstrom": 1.50, "interaction_energy_ev": -0.386}
{"distance_angstrom": 1.70, "interaction_energy_ev": -0.435}
{"distance_angstrom": 1.90, "interaction_energy_ev": -0.409}
{"distance_angstrom": 2.10, "interaction_energy_ev": -0.355}
{"distance_angstrom": 2.40, "interaction_energy_ev": -0.270}
{"distance_angstrom": 2.70, "interaction_energy_ev": -0.200}
{"distance_angstrom": 3.20, "interaction_energy_ev": -0.121}
{"distance_angstrom": 3.70, "interaction_energy_ev": -0.077}
{"distance_angstrom": 4.70, "interaction_energy_ev": -0.036}
{"distance_angstrom": 5.70, "interaction_energy_ev": -0.019}
{"distance_angstrom": 7.70, "interaction_energy_ev": -0.007}

## NC(CO)CO and c1cnc[nH]1, H···N

{"distance_angstrom": 1.42, "interaction_energy_ev": -0.235}
{"distance_angstrom": 1.62, "interaction_energy_ev": -0.529}
{"distance_angstrom": 1.82, "interaction_energy_ev": -0.594}
{"distance_angstrom": 2.02, "interaction_energy_ev": -0.559}
{"distance_angstrom": 2.22, "interaction_energy_ev": -0.486}
{"distance_angstrom": 2.52, "interaction_energy_ev": -0.370}
{"distance_angstrom": 2.82, "interaction_energy_ev": -0.273}
{"distance_angstrom": 3.32, "interaction_energy_ev": -0.162}
{"distance_angstrom": 3.82, "interaction_energy_ev": -0.098}
{"distance_angstrom": 4.82, "interaction_energy_ev": -0.040}
{"distance_angstrom": 5.82, "interaction_energy_ev": -0.018}
{"distance_angstrom": 7.82, "interaction_energy_ev": -0.006}